# Computed reaction thermochemistry (gas phase, 298.15 K, from a machine-learned potential, ±0.6 kcal/mol)

| reaction | type | heat of reaction (kcal/mol) | Gibbs energy of reaction (kcal/mol) |
| --- | --- | --- | --- |
| CCC1C(Cl)CCC1CN + hydrogen chloride (Cl) -> CCC1CCCC1CN + chlorine (ClCl) | reverse of the chlorination of a saturated carbon | 32.8 | 31.4 |